Reaction enthalpies from bond strengths, calculated (isolated molecules, 298.15 K, bond dissociation enthalpies in kcal/mol, ±0.6 kcal/mol)

COc1ccc(N2C=CNC=C2)cc1 + chloromethane, CCl -> methane, C + ClCOc1ccc(N2C=CNC=C2)cc1: ΔH -7.1 kcal/mol
  broken: H-C in COc1ccc(N2C=CNC=C2)cc1 96.4, C-Cl in chloromethane, CCl 83.6
  formed: H-C in methane, C 104.7, C-Cl in ClCOc1ccc(N2C=CNC=C2)cc1 82.4